Conformers, computed (isolated molecules, atoms numbered as in the SMILES, hydrogens last, ±0.004 eV):

**O=S(=O)(N[C@@H]1CCC[C@H]2CCC[C@@H]21)c1cc[nH]c1**

conformer  shape                                                                                                                 energy above the lowest (eV)
1          O1-S2-N4-C5 175°; S2-N4-C5-C6 -105°; O1-S2-C14-C15 -36°; N4 on C5 axial; C10 on C9 equatorial; C12 on C13 equatorial  0.000
2          O1-S2-N4-C5 32°; S2-N4-C5-C6 -90°; O1-S2-C14-C15 177°; N4 on C5 axial; C10 on C9 equatorial; C12 on C13 equatorial    0.016
3          O1-S2-N4-C5 -55°; S2-N4-C5-C6 -104°; O1-S2-C14-C15 28°; N4 on C5 axial; C10 on C9 equatorial; C12 on C13 equatorial   0.023
4          O1-S2-N4-C5 -33°; S2-N4-C5-C6 -71°; O1-S2-C14-C15 117°; N4 on C5 axial; C10 on C9 equatorial; C12 on C13 equatorial   0.146
5          O1-S2-N4-C5 79°; S2-N4-C5-C6 -67°; O1-S2-C14-C15 40°; N4 on C5 axial; C10 on C9 equatorial; C12 on C13 equatorial     0.185

**O=S(=O)(N[C@@H]1CCC[C@H]2CCC[C@H]21)c1cc[nH]c1**

conformer  shape                                                                                                                 energy above the lowest (eV)
1          O1-S2-N4-C5 167°; S2-N4-C5-C6 -88°; O1-S2-C14-C15 44°; N4 on C5 equatorial; C10 on C9 axial; C12 on C13 equatorial    0.000
2          O1-S2-N4-C5 174°; S2-N4-C5-C6 -105°; O1-S2-C14-C15 163°; N4 on C5 equatorial; C10 on C9 axial; C12 on C13 equatorial  0.016
3          O1-S2-N4-C5 165°; S2-N4-C5-C6 -87°; O1-S2-C14-C15 49°; N4 on C5 axial; C10 on C9 equatorial; C12 on C13 axial         0.090
4          O1-S2-N4-C5 -54°; S2-N4-C5-C6 -101°; O1-S2-C14-C15 27°; N4 on C5 axial; C10 on C9 equatorial; C12 on C13 axial        0.096

**CC(=O)[C@@H]1C[C@@H]1NN**

conformer  shape                                                                                    energy above the lowest (eV)
1          C1-C2-C4-C5 -160°; C5-C6-N7-N8 -149°; C6-N7-N8-H17 90°; hydrogen bond N7-H···O3 2.21 Å   0.000
2          C1-C2-C4-C5 -160°; C5-C6-N7-N8 -148°; C6-N7-N8-H17 -82°; hydrogen bond N7-H···O3 2.25 Å  0.041
3          C1-C2-C4-C5 -156°; C5-C6-N7-N8 75°; C6-N7-N8-H17 84°; hydrogen bond N7-H···O3 2.14 Å     0.105
4          C1-C2-C4-C5 -155°; C5-C6-N7-N8 81°; C6-N7-N8-H17 -85°; hydrogen bond N7-H···O3 2.12 Å    0.118

**CC(=O)OC1=C[C@@H](C)C1**

conformer  shape                                energy above the lowest (eV)
1          C1-C2-O4-C5 179°; C2-O4-C5-C6 0°     0.000
2          C1-C2-O4-C5 -180°; C2-O4-C5-C6 179°  0.052
3          C1-C2-O4-C5 3°; C2-O4-C5-C6 6°       0.254
4          C1-C2-O4-C5 -7°; C2-O4-C5-C6 122°    0.272

**C[Si](C)(C)CCc1nc(F)cs1**

conformer  shape                                                    energy above the lowest (eV)
1          C1-Si2-C5-C6 170°; Si2-C5-C6-C7 63°; C5-C6-C7-N8 54°     0.000
2          C1-Si2-C5-C6 -44°; Si2-C5-C6-C7 -59°; C5-C6-C7-N8 106°   0.004
3          C1-Si2-C5-C6 -179°; Si2-C5-C6-C7 178°; C5-C6-C7-N8 -72°  0.031
4          C1-Si2-C5-C6 -180°; Si2-C5-C6-C7 -179°; C5-C6-C7-N8 84°  0.033

**N#Cc1ccc(CO)cc1**

conformer  shape                                energy above the lowest (eV)
1          C5-C6-C7-O8 179°; C6-C7-O8-H15 178°  0.000
2          C5-C6-C7-O8 88°; C6-C7-O8-H15 2°     0.052